# Geometry, computed (gas phase, Å, at the energy minimum)

47
C15H27NO2S2
H -4.9415 -3.1077 -4.3157
S -0.1068 0.8550 0.5201
H -5.6712 -3.4963 -2.7500
H 1.0356 -1.6261 1.4430
H 3.5001 4.1964 -0.5672
H 2.7307 -1.1680 3.1951
O -0.4962 1.5483 -0.6707
C -3.8104 -2.3464 -0.8496
C 2.6141 1.0782 -0.0082
H 2.3651 2.0604 -1.9582
H 4.4148 0.0518 1.8519
H -4.8395 -0.9008 0.3405
C 4.2235 2.6303 0.7978
H -3.0434 0.4078 -1.7189
C -3.1656 -0.0079 -0.7221
C 2.4096 -0.3560 2.5407
H 4.4887 2.9783 -1.3427
H 4.4124 3.4441 1.4962
H -5.1578 -0.6852 -1.3723
H 2.3260 2.2582 1.7461
H -3.2480 0.8317 -0.0348
C 1.8731 -0.9595 1.2427
H 1.5659 2.8609 -0.6197
H -4.4761 -3.1293 -0.4861
H 2.6616 -1.5653 0.7862
C 3.5686 0.6032 2.2780
H 1.6098 0.1783 3.0546
N -1.1122 -0.4240 0.7407
H -1.5877 -0.3304 1.6284
C 3.1376 1.6778 1.2979
H -1.8101 -3.0814 -0.2832
H 3.4332 0.4713 -0.4208
H -5.5253 -1.8004 -3.2782
H 1.2680 -0.4348 -0.7637
S -3.3986 -2.7237 -2.5761
C 1.4698 0.0760 0.1824
O -0.0592 1.5383 1.7794
C -5.0513 -2.7790 -3.2852
H 3.9144 1.0461 3.2138
H -1.2826 -0.9483 -1.2393
C -4.3834 -0.9410 -0.6521
C -1.9389 -0.8874 -0.3728
C 3.7241 3.1315 -0.5820
H 5.1595 2.0782 0.6843
C -2.5081 -2.2772 -0.0569
C 2.4590 2.3069 -0.9016
H -2.7513 -2.3328 1.0078

Structure: CS[C@@H]1CC[C@@H](NS(=O)(=O)[C@@H]2CCC[C@H]3CCC[C@@H]32)C1